# Calculated conformers (gas phase, atoms numbered as in the SMILES, hydrogens last, machine-learned potential, ±0.4 kJ/mol)

## O=[N+]([O-])[C@H]1CC[C@@H]2CN[C@H](C(F)(F)F)[C@H](C(F)(F)F)[C@H]21

{"conformer": "1", "shape": "O1-N2-C4-C5 -85°; N9-C10-C11-F12 44°; C10-C15-C16-F17 -76°; C6 on C7 equatorial; C11 on C10 axial; C16 on C15 equatorial; C4 on C20 equatorial", "delta_e_kj_per_mol": 0.00}
{"conformer": "2", "shape": "O1-N2-C4-C5 -87°; N9-C10-C11-F12 46°; C10-C15-C16-F17 164°; C6 on C7 equatorial; C11 on C10 axial; C16 on C15 equatorial; C4 on C20 equatorial", "delta_e_kj_per_mol": 8.66}
{"conformer": "3", "shape": "O1-N2-C4-C5 -54°; N9-C10-C11-F12 -56°; C10-C15-C16-F17 -51°", "delta_e_kj_per_mol": 16.98}

## C[P@](CC(F)F)c1ccc(NC(=O)c2nnc3nn[nH]c3n2)cc1

{"conformer": "1", "shape": "C1-P2-C3-C4 86°; P2-C3-C4-F5 -65°; C1-P2-C7-C8 -134°; C9-C10-N11-C12 179°; C10-N11-C12-O13 1°; hydrogen bond N11-H···N15 2.10 Å", "delta_e_kj_per_mol": 0.00}
{"conformer": "2", "shape": "C1-P2-C3-C4 85°; P2-C3-C4-F5 178°; C1-P2-C7-C8 -175°; C9-C10-N11-C12 178°; C10-N11-C12-O13 1°; hydrogen bond N11-H···N15 2.09 Å", "delta_e_kj_per_mol": 0.86}
{"conformer": "3", "shape": "C1-P2-C3-C4 -59°; P2-C3-C4-F5 -171°; C1-P2-C7-C8 -177°; C9-C10-N11-C12 -179°; C10-N11-C12-O13 0°; hydrogen bond N11-H···N15 2.09 Å", "delta_e_kj_per_mol": 1.29}
{"conformer": "4", "shape": "C1-P2-C3-C4 174°; P2-C3-C4-F5 67°; C1-P2-C7-C8 -133°; C9-C10-N11-C12 -2°; C10-N11-C12-O13 1°; hydrogen bond N11-H···N15 2.09 Å", "delta_e_kj_per_mol": 2.54}
{"conformer": "5", "shape": "C1-P2-C3-C4 84°; P2-C3-C4-F5 -58°; C1-P2-C7-C8 -136°; C9-C10-N11-C12 -179°; C10-N11-C12-O13 1°; hydrogen bond N11-H···N15 2.10 Å", "delta_e_kj_per_mol": 5.25}

## C=C[C@H](OC(=O)CC(N)=O)c1ccc(Cl)cc1

{"conformer": "1", "shape": "C1-C2-C3-O4 0°; C2-C3-O4-C5 157°; C3-O4-C5-O6 -1°; O4-C5-C7-C8 -138°; C5-C7-C8-N9 -36°; hydrogen bond N9-H···O6 2.03 Å", "delta_e_kj_per_mol": 0.00}
{"conformer": "2", "shape": "C1-C2-C3-O4 1°; C2-C3-O4-C5 156°; C3-O4-C5-O6 -2°; O4-C5-C7-C8 -132°; C5-C7-C8-N9 -38°; hydrogen bond N9-H···O6 2.05 Å", "delta_e_kj_per_mol": 0.04}
{"conformer": "3", "shape": "C1-C2-C3-O4 131°; C2-C3-O4-C5 161°; C3-O4-C5-O6 -3°; O4-C5-C7-C8 -120°; C5-C7-C8-N9 -40°; hydrogen bond N9-H···O6 2.09 Å", "delta_e_kj_per_mol": 0.64}
{"conformer": "4", "shape": "C1-C2-C3-O4 -122°; C2-C3-O4-C5 160°; C3-O4-C5-O6 -2°; O4-C5-C7-C8 -136°; C5-C7-C8-N9 -39°; hydrogen bond N9-H···O6 2.03 Å", "delta_e_kj_per_mol": 1.54}
{"conformer": "5", "shape": "C1-C2-C3-O4 -122°; C2-C3-O4-C5 161°; C3-O4-C5-O6 -4°; O4-C5-C7-C8 154°; C5-C7-C8-N9 27°; hydrogen bond N9-H···O6 1.98 Å", "delta_e_kj_per_mol": 1.84}

## COc1cccc(S(=O)(=O)CF)c1

{"conformer": "1", "shape": "C1-O2-C3-C4 179°; C6-C7-S8-O9 17°; C7-S8-C11-F12 -63°", "delta_e_kj_per_mol": 0.00}
{"conformer": "2", "shape": "C1-O2-C3-C4 -179°; C6-C7-S8-O9 164°; C7-S8-C11-F12 63°", "delta_e_kj_per_mol": 1.13}
{"conformer": "3", "shape": "C1-O2-C3-C4 2°; C6-C7-S8-O9 -26°; C7-S8-C11-F12 -62°", "delta_e_kj_per_mol": 3.72}
{"conformer": "4", "shape": "C1-O2-C3-C4 178°; C6-C7-S8-O9 -25°; C7-S8-C11-F12 178°", "delta_e_kj_per_mol": 11.27}

## N#Cc1ccc(CC(=O)C[C@H](O)CCO)cc1

{"conformer": "1", "shape": "C5-C6-C7-C8 -113°; C6-C7-C8-O9 -99°; C7-C8-C10-C11 -166°; C8-C10-C11-O12 -62°; C10-C11-O12-H25 60°; hydrogen bond O12-H···O9 2.04 Å; hydrogen bond O15-H···O12 1.96 Å", "delta_e_kj_per_mol": 0.00}
{"conformer": "2", "shape": "C5-C6-C7-C8 67°; C6-C7-C8-O9 -100°; C7-C8-C10-C11 -163°; C8-C10-C11-O12 -63°; C10-C11-O12-H25 60°; hydrogen bond O12-H···O9 2.04 Å; hydrogen bond O15-H···O12 1.96 Å", "delta_e_kj_per_mol": 0.02}
{"conformer": "3", "shape": "C5-C6-C7-C8 -68°; C6-C7-C8-O9 95°; C7-C8-C10-C11 171°; C8-C10-C11-O12 -164°; C10-C11-O12-H25 -169°; hydrogen bond O12-H···O15 1.97 Å", "delta_e_kj_per_mol": 4.42}
{"conformer": "4", "shape": "C5-C6-C7-C8 -113°; C6-C7-C8-O9 -96°; C7-C8-C10-C11 -169°; C8-C10-C11-O12 -61°; C10-C11-O12-H25 63°; hydrogen bond O12-H···O9 2.09 Å", "delta_e_kj_per_mol": 7.03}
{"conformer": "5", "shape": "C5-C6-C7-C8 76°; C6-C7-C8-O9 -5°; C7-C8-C10-C11 -173°; C8-C10-C11-O12 -62°; C10-C11-O12-H25 63°; hydrogen bond O12-H···O9 2.09 Å", "delta_e_kj_per_mol": 10.28}

## NC(=O)S[C@]1(C(F)F)CCCO1

{"conformer": "1", "shape": "H13-N1-C2-O3 7°; N1-C2-S4-C5 163°; C2-S4-C5-C6 -168°; S4-C5-C6-F7 -174°", "delta_e_kj_per_mol": 0.00}
{"conformer": "2", "shape": "H13-N1-C2-O3 -11°; N1-C2-S4-C5 176°; C2-S4-C5-C6 70°; S4-C5-C6-F7 180°", "delta_e_kj_per_mol": 0.07}
{"conformer": "3", "shape": "H13-N1-C2-O3 -11°; N1-C2-S4-C5 179°; C2-S4-C5-C6 64°; S4-C5-C6-F7 58°", "delta_e_kj_per_mol": 0.35}
{"conformer": "4", "shape": "H13-N1-C2-O3 -163°; N1-C2-S4-C5 -161°; C2-S4-C5-C6 -69°; S4-C5-C6-F7 -61°", "delta_e_kj_per_mol": 0.67}
{"conformer": "5", "shape": "H13-N1-C2-O3 161°; N1-C2-S4-C5 161°; C2-S4-C5-C6 -173°; S4-C5-C6-F7 -63°", "delta_e_kj_per_mol": 5.15}